**Bond dissociation enthalpies of O=C(COC(F)(F)F)C(O)O, computed (isolated molecules, 298.15 K, ±2 kJ/mol)**

bond,radicals formed,bond dissociation enthalpy (kJ/mol)
C-F,O=C(CO[C](F)F)C(O)O + [F],535.5
O-H,[O]C(O)C(=O)COC(F)(F)F + [H],438.1
C-O,[O]CC(=O)C(O)O + F[C](F)F,427.1
C-H,O=C([CH]OC(F)(F)F)C(O)O + [H],374.4
C-O,[CH2]C(=O)C(O)O + [O]C(F)(F)F,367.9
C-C,O=[C]C(O)O + [CH2]OC(F)(F)F,350.5
C-C,O=[C]COC(F)(F)F + O[CH]O,349.5
C-O,O=C([CH]O)COC(F)(F)F + [OH],334.0
C-H,O=C(COC(F)(F)F)[C](O)O + [H],323.2